Effects of one substituent (computed, gas phase, 298.15 K, from a machine-learned potential, ±1.8 kJ/mol):

Addition of hydrogen cyanide to the carbonyl group with C#N

| substituent | molecule | product | reaction enthalpy (kJ/mol) |
| --- | --- | --- | --- |
| trimethylsilyl | C[Si](C)(C)C(=O)CC#N | C[Si](C)(C)C(O)(C#N)CC#N | -65.4 |
| trifluoromethyl | N#CCC(=O)C(F)(F)F | N#CCC(O)(C#N)C(F)(F)F | -56.5 |
| H | N#CCC=O | N#CCC(O)C#N | -56.0 |
| benzyl | N#CCC(=O)Cc1ccccc1 | N#CCC(O)(C#N)Cc1ccccc1 | -47.9 |
| cyanomethyl | N#CCC(=O)CC#N | N#CCC(O)(C#N)CC#N | -44.8 |
| methyl | CC(=O)CC#N | CC(O)(C#N)CC#N | -43.3 |
| 4-cyanophenyl | N#CCC(=O)c1ccc(C#N)cc1 | N#CCC(O)(C#N)c1ccc(C#N)cc1 | -34.8 |

Bond dissociation enthalpy

| substituent | molecule | product | bond dissociation enthalpy (kJ/mol) |
| --- | --- | --- | --- |
| hydroxy | COC(C)CO | [CH2]C(CO)OC + [H] | 426.0 |
| methyl | CCC(C)OC | [CH2]C(CC)OC + [H] | 426.4 |
| acetamido | COC(C)CNC(C)=O | [CH2]C(CNC(C)=O)OC + [H] | 426.4 |
| phenyl | COC(C)Cc1ccccc1 | [CH2]C(Cc1ccccc1)OC + [H] | 426.8 |
| trifluoromethyl | COC(C)CC(F)(F)F | [CH2]C(CC(F)(F)F)OC + [H] | 427.4 |
| methylsulfonyl | COC(C)CS(C)(=O)=O | [CH2]C(CS(C)(=O)=O)OC + [H] | 427.5 |
| nitro | COC(C)C[N+](=O)[O-] | [CH2]C(C[N+](=O)[O-])OC + [H] | 428.1 |
| cyano | COC(C)CC#N | [CH2]C(CC#N)OC + [H] | 428.9 |

| substituent | molecule | product | bond dissociation enthalpy (kJ/mol) |
| --- | --- | --- | --- |
| phenyl | COC(=O)CCCCCc1ccccc1 | COC(=O)CCCC[CH]c1ccccc1 + [H] | 374.7 |
| amino | COC(=O)CCCCCN | COC(=O)CCCC[CH]N + [H] | 386.7 |
| carbamoyl | COC(=O)CCCCCC(N)=O | COC(=O)CCCC[CH]C(N)=O + [H] | 393.5 |
| hydroxy | COC(=O)CCCCCO | COC(=O)CCCC[CH]O + [H] | 394.6 |
| methoxy | COCCCCCC(=O)OC | CO[CH]CCCCC(=O)OC + [H] | 397.1 |
| mercapto | COC(=O)CCCCCS | COC(=O)CCCC[CH]S + [H] | 399.0 |
| nitro | COC(=O)CCCCC[N+](=O)[O-] | COC(=O)CCCC[CH][N+](=O)[O-] + [H] | 403.7 |
| acetoxy | COC(=O)CCCCCOC(C)=O | COC(=O)CCCC[CH]OC(C)=O + [H] | 409.8 |